Tautomers (computed, gas phase, 298.15 K, ±1.5 kJ/mol):

tautomer A: tautomer B; ΔH (A to B) (kJ/mol); ΔG (A to B) (kJ/mol)
- N#CCOC(O)=NCS: N#CCOC(=O)NCS; -77; -80
- CC1=C(O)OC(=S)C1: Cc1cc(S)oc1O; -8; -10
- CC1CC(=S)OC1=O: Cc1cc(S)oc1O; 75; 70
- CC1C=C(S)OC1=O: Cc1cc(S)oc1O; 40; 37
- C=C(O)CN=CCC: CCC=NCC(C)=O; -44; -47
- CCC=NC=C(C)O: CCC=NCC(C)=O; -5; -9
- COCSC=[N+]([O-])O: COCSC[N+](=O)[O-]; -49; -49
- OCC=C1N=CNS1: OCCc1ncns1; -119; -114
- OCC=C1NC=NS1: OCCc1ncns1; -90; -85
- CNc1ccn[nH]1: CNc1cc[nH]n1; -9; -9
- CN=C1CC=NN1: CNc1cc[nH]n1; -60; -59
- CNC1=NN=CC1: CNc1cc[nH]n1; -58; -57
- CN=c1cc[nH][nH]1: CNc1cc[nH]n1; -88; -89
- CC(O)=CCF: C=C(O)CCF; 8; 10
- CC(=O)CCF: C=C(O)CCF; 49; 54
- CS(=O)(=O)C=C(S)CN: CS(=O)(=O)CC(=S)CN; -10; -10
- CS(=O)(=O)CC(S)C=N: CS(=O)(=O)CC(=S)CN; 8; 7
- CS(=O)(=O)CC(S)=CN: CS(=O)(=O)CC(=S)CN; 31; 31
- COC(O)=C(C)CC=O: COC(=O)C(C)CC=O; -105; -106
- COC(O)=C(C)C=CO: COC(=O)C(C)CC=O; -131; -131
- COC(=O)C(C)C=CO: COC(=O)C(C)CC=O; -29; -33
- CCC1=C(O)NC1: CCC1CNC1=O; -132; -131
- CCC1CN=C1O: CCC1CNC1=O; -66; -68
- NCc1ccc(=O)[nH]n1: NCc1ccc(O)nn1; 26; 26
- C=CC=NC=[N+]([O-])O: C=CC=NC[N+](=O)[O-]; -23; -26